**Calculated geometry (gas phase, Å, at the energy minimum)**

C1CC[C@@H]2CC[C@@H]3CSCCCC[C@H]3[C@H]2CC1, C16H28S

Rotational constants (GHz): 0.758, 0.269, 0.218

45
C16H28S
C 0.565 -2.650 -2.891
C -0.372 -3.142 -1.787
C -1.572 -2.229 -1.543
C -1.337 -1.142 -0.494
C -2.667 -0.413 -0.213
C -2.480 1.015 0.308
C -1.272 1.092 1.233
C -1.169 2.480 1.853
S 0.042 2.715 3.180
C 1.643 2.919 2.335
C 2.605 1.734 2.438
C 2.418 0.587 1.448
C 1.011 -0.015 1.435
C 0.026 0.709 0.491
C -0.267 -0.089 -0.804
C 1.027 -0.558 -1.477
C 0.819 -1.142 -2.875
H 1.518 -3.176 -2.804
H 0.150 -2.924 -3.864
H 0.181 -3.246 -0.850
H -0.713 -4.145 -2.046
H -1.896 -1.770 -2.483
H -2.419 -2.826 -1.195
H -1.024 -1.661 0.421
H -3.246 -0.994 0.509
H -3.256 -0.388 -1.133
H -2.342 1.710 -0.524
H -3.379 1.341 0.835
H -1.434 0.373 2.043
H -2.116 2.744 2.329
H -0.981 3.226 1.077
H 2.097 3.778 2.829
H 1.456 3.212 1.302
H 3.619 2.124 2.317
H 2.545 1.342 3.456
H 2.680 0.926 0.442
H 3.145 -0.186 1.705
H 0.622 0.005 2.454
H 1.067 -1.069 1.157
H 0.499 1.640 0.162
H -0.716 0.611 -1.519
H 1.676 0.317 -1.554
H 1.565 -1.278 -0.857
H 1.695 -0.936 -3.492
H -0.014 -0.620 -3.353

CC/C=C\C=C=O, C6H8O

Rotational constants (GHz): 9.225, 1.010, 0.959

15
C6H8O
C 0.880 -1.658 -1.237
C 0.062 -1.296 0.003
C 0.663 -0.150 0.753
C 0.148 1.081 0.879
C -1.119 1.530 0.314
C -1.570 2.755 0.509
O -1.965 3.834 0.681
H 1.909 -1.893 -0.965
H 0.903 -0.823 -1.936
H 0.459 -2.523 -1.747
H 0.009 -2.165 0.663
H -0.964 -1.070 -0.288
H 1.625 -0.333 1.217
H 0.706 1.818 1.442
H -1.747 0.893 -0.289